# Bond dissociation enthalpy by substituent, computed (isolated molecules, 298.15 K, ±2 kJ/mol)

substituent	molecule	product	bond dissociation enthalpy (kJ/mol)
bromo	O=C(CBr)OCCc1ccccc1	O=[C]CBr + [O]CCc1ccccc1	411.5
chloro	O=C(CCl)OCCc1ccccc1	O=[C]CCl + [O]CCc1ccccc1	413.0
methoxy	COCC(=O)OCCc1ccccc1	COC[C]=O + [O]CCc1ccccc1	415.4
H	CC(=O)OCCc1ccccc1	C[C]=O + [O]CCc1ccccc1	419.0
ethynyl	C#CCC(=O)OCCc1ccccc1	C#CC[C]=O + [O]CCc1ccccc1	419.0
ethyl	CCCC(=O)OCCc1ccccc1	CCC[C]=O + [O]CCc1ccccc1	419.7
trifluoromethyl	O=C(CC(F)(F)F)OCCc1ccccc1	O=[C]CC(F)(F)F + [O]CCc1ccccc1	420.0
acetyl	CC(=O)CC(=O)OCCc1ccccc1	CC(=O)C[C]=O + [O]CCc1ccccc1	421.5
methoxycarbonyl	COC(=O)CC(=O)OCCc1ccccc1	COC(=O)C[C]=O + [O]CCc1ccccc1	425.7
nitrooxy	O=C(CO[N+](=O)[O-])OCCc1ccccc1	O=[C]CO[N+](=O)[O-] + [O]CCc1ccccc1	427.1
azidocarbonyl	[N-]=[N+]=NC(=O)CC(=O)OCCc1ccccc1	[N-]=[N+]=NC(=O)C[C]=O + [O]CCc1ccccc1	428.7
methylsulfonyl	CS(=O)(=O)CC(=O)OCCc1ccccc1	CS(=O)(=O)C[C]=O + [O]CCc1ccccc1	433.5